Conformers, computed (isolated molecules, atoms numbered as in the SMILES, hydrogens last, ±0.4 kJ/mol)

COc1c(/C=C(\C=O)C(C)=O)cccc1C(=O)O:

{"conformer": "1", "shape": "C1-O2-C3-C4 79°; C3-C4-C5-C6 -144°; C5-C6-C7-O8 -161°; C5-C6-C9-C10 -167°; C14-C15-C16-O17 -10°", "energy_above_the_lowest_kj_per_mol": 0.00}
{"conformer": "2", "shape": "C1-O2-C3-C4 85°; C3-C4-C5-C6 -143°; C5-C6-C7-O8 -162°; C5-C6-C9-C10 -163°; C14-C15-C16-O17 -149°", "energy_above_the_lowest_kj_per_mol": 3.40}
{"conformer": "3", "shape": "C1-O2-C3-C4 -85°; C3-C4-C5-C6 -45°; C5-C6-C7-O8 162°; C5-C6-C9-C10 160°; C14-C15-C16-O17 146°", "energy_above_the_lowest_kj_per_mol": 3.51}
{"conformer": "4", "shape": "C1-O2-C3-C4 81°; C3-C4-C5-C6 -137°; C5-C6-C7-O8 28°; C5-C6-C9-C10 0°; C14-C15-C16-O17 -9°", "energy_above_the_lowest_kj_per_mol": 6.39}

CC(=O)NC(O)(O)Cc1ccc(N)cc1:

{"conformer": "1", "shape": "C1-C2-N4-C5 174°; C2-N4-C5-O6 -61°; N4-C5-O6-H20 58°; N4-C5-O7-H21 -56°; N4-C5-C8-C9 49°; hydrogen bond O6-H···O3 2.21 Å; hydrogen bond O7-H···O3 2.07 Å", "energy_above_the_lowest_kj_per_mol": 0.00}
{"conformer": "2", "shape": "C1-C2-N4-C5 -167°; C2-N4-C5-O6 -169°; N4-C5-O6-H20 78°; N4-C5-O7-H21 47°; N4-C5-C8-C9 51°; hydrogen bond O7-H···O3 1.88 Å", "energy_above_the_lowest_kj_per_mol": 0.68}
{"conformer": "3", "shape": "C1-C2-N4-C5 -171°; C2-N4-C5-O6 -50°; N4-C5-O6-H20 46°; N4-C5-O7-H21 79°; N4-C5-C8-C9 52°; hydrogen bond O6-H···O3 1.87 Å", "energy_above_the_lowest_kj_per_mol": 1.86}
{"conformer": "4", "shape": "C1-C2-N4-C5 -171°; C2-N4-C5-O6 -44°; N4-C5-O6-H20 46°; N4-C5-O7-H21 -178°; N4-C5-C8-C9 -173°; hydrogen bond O6-H···O3 1.84 Å", "energy_above_the_lowest_kj_per_mol": 7.68}
{"conformer": "5", "shape": "C1-C2-N4-C5 -180°; C2-N4-C5-O6 -80°; N4-C5-O6-H20 151°; N4-C5-O7-H21 -45°; N4-C5-C8-C9 -49°; hydrogen bond O7-H···O3 1.84 Å", "energy_above_the_lowest_kj_per_mol": 8.49}

COc1ccccc1NCc1cnc(C(F)(F)F)cn1:

{"conformer": "1", "shape": "C1-O2-C3-C4 0°; C7-C8-N9-C10 19°; C8-N9-C10-C11 -84°; N9-C10-C11-C12 -7°; N13-C14-C15-F16 -60°", "energy_above_the_lowest_kj_per_mol": 0.00}
{"conformer": "2", "shape": "C1-O2-C3-C4 -1°; C7-C8-N9-C10 -18°; C8-N9-C10-C11 82°; N9-C10-C11-C12 12°; N13-C14-C15-F16 -61°", "energy_above_the_lowest_kj_per_mol": 0.04}
{"conformer": "3", "shape": "C1-O2-C3-C4 -1°; C7-C8-N9-C10 -16°; C8-N9-C10-C11 -63°; N9-C10-C11-C12 -14°; N13-C14-C15-F16 -60°", "energy_above_the_lowest_kj_per_mol": 1.63}
{"conformer": "4", "shape": "C1-O2-C3-C4 -2°; C7-C8-N9-C10 -18°; C8-N9-C10-C11 -60°; N9-C10-C11-C12 -18°; N13-C14-C15-F16 177°", "energy_above_the_lowest_kj_per_mol": 1.68}
{"conformer": "5", "shape": "C1-O2-C3-C4 0°; C7-C8-N9-C10 -18°; C8-N9-C10-C11 -60°; N9-C10-C11-C12 -21°; N13-C14-C15-F16 -64°", "energy_above_the_lowest_kj_per_mol": 1.80}

COc1ccc(CN(C)/C=C/C(N)=O)cc1:

{"conformer": "1", "shape": "C1-O2-C3-C4 1°; C5-C6-C7-N8 60°; C6-C7-N8-C9 61°; C7-N8-C10-C11 159°; C10-C11-C12-N13 179°", "energy_above_the_lowest_kj_per_mol": 0.00}
{"conformer": "2", "shape": "C1-O2-C3-C4 -1°; C5-C6-C7-N8 -55°; C6-C7-N8-C9 -61°; C7-N8-C10-C11 -160°; C10-C11-C12-N13 179°", "energy_above_the_lowest_kj_per_mol": 0.01}
{"conformer": "3", "shape": "C1-O2-C3-C4 1°; C5-C6-C7-N8 -120°; C6-C7-N8-C9 69°; C7-N8-C10-C11 -4°; C10-C11-C12-N13 -179°", "energy_above_the_lowest_kj_per_mol": 4.74}
{"conformer": "4", "shape": "C1-O2-C3-C4 180°; C5-C6-C7-N8 25°; C6-C7-N8-C9 -126°; C7-N8-C10-C11 -9°; C10-C11-C12-N13 180°", "energy_above_the_lowest_kj_per_mol": 6.53}

C#Cc1ncccc1N(C)C:

{"conformer": "1", "shape": "C7-C8-N9-C10 117°", "energy_above_the_lowest_kj_per_mol": 0.00}
{"conformer": "2", "shape": "C7-C8-N9-C10 -114°", "energy_above_the_lowest_kj_per_mol": 12.10}

CCO[C@H]1C[C@H]([N+](=O)[O-])C[C@@H]1C:

{"conformer": "1", "shape": "C1-C2-O3-C4 178°; C2-O3-C4-C5 165°; C5-C6-N7-O8 120°", "energy_above_the_lowest_kj_per_mol": 0.00}
{"conformer": "2", "shape": "C1-C2-O3-C4 -178°; C2-O3-C4-C5 81°; C5-C6-N7-O8 125°", "energy_above_the_lowest_kj_per_mol": 0.67}
{"conformer": "3", "shape": "C1-C2-O3-C4 82°; C2-O3-C4-C5 83°; C5-C6-N7-O8 -47°", "energy_above_the_lowest_kj_per_mol": 3.77}
{"conformer": "4", "shape": "C1-C2-O3-C4 -68°; C2-O3-C4-C5 103°; C5-C6-N7-O8 134°", "energy_above_the_lowest_kj_per_mol": 4.03}
{"conformer": "5", "shape": "C1-C2-O3-C4 -85°; C2-O3-C4-C5 164°; C5-C6-N7-O8 -61°", "energy_above_the_lowest_kj_per_mol": 4.65}